Reaction enthalpies from bond strengths, calculated (isolated molecules, 298.15 K, bond dissociation enthalpies in kJ/mol, ±2 kJ/mol)

CCC1CC1[Si](C)(C)C + O -> CCO + C[Si](C)(C)C1CC1: ΔH 60 kJ/mol
  broken: C-C in CCC1CC1[Si](C)(C)C 406, O-H in O 496
  formed: C-O in CCO 393, C-H in C[Si](C)(C)C1CC1 449